Computed reaction thermochemistry (gas phase, 298.15 K, machine-learned potential, ±3 kJ/mol):

reaction                                                                               type                                                 heat of reaction (kJ/mol)  Gibbs energy of reaction (kJ/mol)
CNC1NC(C#Cc2cc[nH]n2)CS1 + OO = CNC1NC(C#Cc2cc[nH]n2)CS1=O + O                         oxidation of the sulfur atom with hydrogen peroxide  -214.5                     -209.4
CNC1NC(C#Cc2cc[nH]n2)CS1 + C = C#Cc1cc[nH]n1 + CNC1NC(C)CS1                            exchange of groups with methane                      19.2                       11.4
CNC1NC(C#Cc2cc[nH]n2)CS1 + O[N+](=O)[O-] = CNC1NC(C#Cc2cc([N+](=O)[O-])[nH]n2)CS1 + O  nitration of the aromatic ring with nitric acid      -106.3                     -98.1
CNC1NC(C#Cc2cc[nH]n2)CS1 + [H][H] = CNC1NC(C=Cc2cc[nH]n2)CS1                           hydrogenation of the C#C bond to C=C                 -183.5                     -145.4
CNC1NC(C#Cc2cc[nH]n2)CS1 + ClCl = CNC1NC(C#Cc2cc(Cl)[nH]n2)CS1 + Cl                    chlorination of the aromatic ring                    -106.7                     -103.8
CNC1NC(C#Cc2cc[nH]n2)CS1 + O[N+](=O)[O-] = CNC1NC(C#Cc2n[nH]cc2[N+](=O)[O-])CS1 + O    nitration of the aromatic ring with nitric acid      -104.2                     -96.2
CNC1NC(C#Cc2cc[nH]n2)CS1 + ClCl = CNC1NC(C#Cc2cc[nH]n2)C(Cl)S1 + Cl                    chlorination of a saturated carbon                   -115.7                     -112.2
CNC1NC(OC(F)(F)F)CC1Cl + ClCl = CNC1NC(Cl)(OC(F)(F)F)CC1Cl + Cl                        chlorination of a saturated carbon                   -108.8                     -103.9
CNC1NC(OC(F)(F)F)CC1Cl = CNC1=CCC(OC(F)(F)F)N1 + Cl                                    loss of hydrogen chloride                            32.8                       -13.2
CNC1NC(OC(F)(F)F)CC1Cl + O = CNC1NC(OC(F)(F)F)CC1O + Cl                                exchange of chlorine for hydroxyl                    13.2                       14.6
CNC1NC(OC(F)(F)F)CC1Cl = CNC1C=CC(OC(F)(F)F)N1 + Cl                                    loss of hydrogen chloride                            64.2                       17.9
CNC1NC(OC(F)(F)F)CC1Cl + ClCl = CNC1NC(OC(F)(F)F)C(Cl)C1Cl + Cl                        chlorination of a saturated carbon                   -109.4                     -106.3